Tautomeric equilibria, calculated (gas phase, 298.15 K, ±0.3 to 0.7 kcal/mol):

| tautomer A | tautomer B | ΔH (A to B) (kcal/mol) | ΔG (A to B) (kcal/mol) |
| --- | --- | --- | --- |
| O=C1CCCC1[N+](=O)[O-] | O=C1CCCC1=[N+]([O-])O | 1.8 | 2.8 |
| O=C1CCCC1[N+](=O)[O-] | O=[N+]([O-])C1CCC=C1O | 6.5 | 6.9 |
| O=C1CCCC1[N+](=O)[O-] | O=[N+]([O-])C1=C(O)CCC1 | -0.4 | 0.5 |
| O=C1CCCC1[N+](=O)[O-] | [O-][N+](O)=C1CCC=C1O | 10.9 | 11.2 |
| CC(C)C(=O)O | CC(C)=C(O)O | 25.6 | 24.2 |
| CC(C)CC=CC(=O)CC(C)(C)C | CC(C)C=CC=C(O)CC(C)(C)C | 7.6 | 7.4 |
| CC(C)CC=CC(=O)CC(C)(C)C | CC(C)C=CCC(=O)CC(C)(C)C | 2.3 | 2.6 |
| CC(C)CC=CC(=O)CC(C)(C)C | CC(C)CC=CC(O)=CC(C)(C)C | 10.7 | 10.5 |
| CC(C)CC=CC(=O)CC(C)(C)C | CC(C)C=CCC(O)=CC(C)(C)C | 13.7 | 13.7 |
| CCc1nccc(C(=O)O)n1 | C=CC1=NC(=C(O)O)C=CN1 | 40.7 | 40.2 |
| CCc1nccc(C(=O)O)n1 | CC=C1N=C(C(=O)O)C=CN1 | 20.9 | 20.4 |
| CCc1nccc(C(=O)O)n1 | C=CC1=NC=CC(C(=O)O)N1 | 29.2 | 28.7 |
| CC(=O)CC(=O)Nc1cccc(O)c1 | CC(=O)C=C(O)Nc1cccc(O)c1 | 6.0 | 6.3 |
| CC(=O)CC(=O)Nc1cccc(O)c1 | CC(O)=CC(=O)Nc1cccc(O)c1 | -0.8 | 0.2 |
| CC(=O)CC(=O)Nc1cccc(O)c1 | C=C(O)CC(O)=Nc1cccc(O)c1 | 23.0 | 23.8 |
| CC(=O)CC(=O)Nc1cccc(O)c1 | CC(=O)CC(O)=Nc1cccc(O)c1 | 13.0 | 13.0 |
| CC(=O)NCC(O)CCN | CC(O)=NCC(O)CCN | 15.5 | 15.3 |
| CC(=O)NCC(O)CCN | C=C(O)NCC(O)CCN | 25.7 | 26.8 |
| OCc1nc2ccc(S)cc2[nH]1 | OCc1nc2c([nH]1)=CCC(=S)C=2 | 27.9 | 27.9 |
| OCc1nc2ccc(S)cc2[nH]1 | OCc1nc2c([nH]1)C=CC(=S)C2 | 20.0 | 20.2 |
| OCc1nc2ccc(S)cc2[nH]1 | OCc1nc2cc(S)ccc2[nH]1 | 0.2 | 0.1 |
| OCc1nc2ccc(S)cc2[nH]1 | OCc1nc2c([nH]1)CC(=S)C=C2 | 20.1 | 20.6 |
| CN(C)CC(=O)N(C)CN | CN(C)C=C(O)N(C)CN | 19.2 | 19.6 |
| CC(C)(C)C1CCNC(=O)C1 | CC(C)(C)C1C=C(O)NCC1 | 21.5 | 21.6 |
| CC(C)(C)C1CCNC(=O)C1 | CC(C)(C)C1CCN=C(O)C1 | 9.2 | 9.6 |
| COc1ccc(-c2cnn[nH]2)cc1 | COc1ccc(-c2c[nH]nn2)cc1 | -0.7 | -0.6 |
| COc1ccc(-c2cnn[nH]2)cc1 | COc1ccc(-c2cn[nH]n2)cc1 | -4.1 | -4.0 |
| COc1ccc(C(O)(CCC(=O)O)OC)cc1 | COc1ccc(C(O)(CC=C(O)O)OC)cc1 | 18.4 | 18.7 |
| NC(=O)c1nc[nH]n1 | N=C(O)c1nc[nH]n1 | 11.7 | 12.2 |
| NC(=O)c1nc[nH]n1 | NC(=O)c1nnc[nH]1 | 0.1 | 0.3 |
| NC(=O)c1nc[nH]n1 | NC(=O)C1N=CN=N1 | 30.8 | 30.8 |
| NC(=O)c1nc[nH]n1 | NC(O)=C1N=CN=N1 | 19.6 | 20.2 |